Calculated proton affinities (isolated molecules, 298.15 K, machine-learned potential, ±0.5 kcal/mol):

CC(C)N1CCC([N+](=O)[O-])C1

| ion formed | atom | proton affinity (kcal/mol) |
| --- | --- | --- |
| CC(C)[NH+]1CCC([N+](=O)[O-])C1 | N | 228.5 |

C=CCNC(=O)COS(C)(=O)=O

| ion formed | atom | proton affinity (kcal/mol) |
| --- | --- | --- |
| C=CCNC(=[OH+])COS(C)(=O)=O | O | 215.5 |